**Calculated geometry (isolated molecules, Å, at the energy minimum)**

18
C7H9FS
H 0.731 0.923 2.463
C -1.565 -0.609 0.350
H -0.407 1.093 -1.897
H 1.226 -2.137 -0.295
C 0.362 0.321 1.643
C 1.209 -0.341 0.853
H 2.276 -0.277 1.018
S 1.460 -0.439 -1.863
H -2.633 -0.699 0.205
C -0.715 -1.268 -0.438
H 1.036 1.698 -2.735
C 0.676 1.181 -1.848
C 0.766 -1.146 -0.321
H -1.605 -0.009 2.397
F -1.574 1.585 1.204
H -1.086 -1.897 -1.237
C -1.117 0.277 1.463
H 0.959 1.744 -0.962
SMILES: CS[C@@H]1C=C[C@H](F)C=C1

20
C7H11NS
C 1.334 -0.732 -0.735
N -2.088 0.306 1.149
C -1.383 -0.814 0.507
C 1.098 -1.053 0.704
H 1.089 1.741 0.899
H 0.356 2.066 -0.695
H 1.814 2.939 -0.190
H -0.225 -1.271 2.318
H 0.185 -0.395 -2.580
H -1.569 1.161 0.986
H -2.036 -1.684 0.634
C 1.289 1.988 -0.141
H 1.970 -1.494 -1.193
S 2.378 0.769 -0.893
H -2.015 -0.466 -1.581
C -1.138 -0.609 -0.961
H 1.978 -1.235 1.307
C 0.074 -0.576 -1.519
H -2.999 0.433 0.725
C -0.114 -1.073 1.260
SMILES: CS[C@@H]1C=C[C@H](N)C=C1

23
C8H12OS2
H -1.364 -1.673 1.353
H 2.500 -1.181 -0.881
H 3.838 -1.370 0.287
C 0.842 0.824 0.413
C 0.535 0.769 -1.045
H -0.570 -0.062 -2.624
H -2.613 1.158 0.846
H -2.284 1.832 -0.772
O 2.862 0.630 2.154
C 2.793 -1.097 0.164
H -3.955 1.572 -0.237
H -1.237 -1.963 -1.132
H 1.098 1.426 -1.697
H 0.712 1.840 0.801
H 2.161 -1.713 0.800
C 0.077 -0.151 1.238
S -2.997 -0.470 -0.890
C -0.834 -0.976 0.716
C -0.378 -0.058 -1.558
S 2.662 0.614 0.685
C -1.234 -0.950 -0.722
C -2.939 1.186 -0.191
H 0.321 -0.187 2.292
SMILES: CS[C@@H]1C=C[C@@H]([S@](C)=O)C=C1

28
C13H13ClS
H -0.536 -0.955 1.919
Cl -2.494 2.431 4.773
H 2.071 0.619 0.461
H 2.067 -0.959 -4.535
C -0.996 2.284 1.078
C 1.412 -0.059 -0.069
C 1.850 -1.269 -0.418
C 1.646 -0.899 -3.535
H -1.076 -2.541 -1.774
C -0.827 0.083 2.014
C -0.402 -1.826 -1.320
H 2.220 -0.188 -2.945
S 1.761 -2.552 -2.835
H 2.867 -1.565 -0.193
C -1.575 2.750 2.254
H 1.084 -3.238 -0.724
H -0.838 2.971 0.256
C 1.023 -2.248 -1.182
H 0.609 -0.577 -3.600
H 0.080 1.292 -1.022
H -1.886 -0.363 -1.119
C -1.404 0.530 3.194
C -0.616 0.952 0.943
C -1.774 1.866 3.303
H -1.569 -0.142 4.023
C -0.844 -0.618 -0.969
C 0.018 0.438 -0.336
H -1.868 3.784 2.359
SMILES: CS[C@@H]1C=C[C@@H](c2ccc(Cl)cc2)C=C1

29
C10H16O2Si
H -2.058 -0.172 -1.562
C -0.345 -1.366 -1.585
C 1.823 -2.320 -2.339
O 1.343 -2.706 -3.371
H 1.654 1.806 -0.539
H 3.491 -3.053 -2.742
H 0.789 -0.632 1.978
C 1.110 0.888 -0.725
O 3.111 -2.559 -2.005
H 0.934 2.480 1.963
C -0.156 2.514 1.987
C -1.009 -0.244 -1.304
H -0.571 -0.550 3.101
H -3.235 0.213 0.842
H -0.477 3.422 1.473
C 1.794 -0.226 -0.992
C -0.381 0.934 -0.629
H -3.145 1.974 0.764
H -0.463 2.599 3.031
H 2.875 -0.214 -1.025
Si -0.906 0.995 1.199
C -2.769 1.093 1.287
H -3.103 1.157 2.324
C 1.108 -1.546 -1.251
H -0.754 1.862 -1.077
H -0.841 -2.188 -2.082
H 1.212 -2.169 -0.353
C -0.297 -0.552 2.045
H -0.733 -1.441 1.586
SMILES: C[Si](C)(C)[C@@H]1C=C[C@@H](C(=O)O)C=C1